Tautomeric equilibria, calculated (gas phase, 298.15 K, from a machine-learned potential, ±0.4 kcal/mol)

{"tautomer_a": "CC#CBC[N+](=O)[O-]", "tautomer_b": "CC#CBC=[N+]([O-])O", "delta_h_a_to_b_kcal_per_mol": 6.7, "delta_g_a_to_b_kcal_per_mol": 6.9}